**Calculated bond dissociation enthalpy by substituent (isolated molecules, 298.15 K, machine-learned potential, ±0.5 kcal/mol)**

substituent	molecule	product	bond dissociation enthalpy (kcal/mol)
methylsulfonyl	COC(Cc1cccs1)(OC)S(C)(=O)=O	CO[C](OC)S(C)(=O)=O + [CH2]c1cccs1	72.2
amino	COC(N)(Cc1cccs1)OC	CO[C](N)OC + [CH2]c1cccs1	72.7
H	COC(Cc1cccs1)OC	CO[CH]OC + [CH2]c1cccs1	73.8
ethyl	CCC(Cc1cccs1)(OC)OC	CC[C](OC)OC + [CH2]c1cccs1	74.0
cyanomethyl	COC(CC#N)(Cc1cccs1)OC	CO[C](CC#N)OC + [CH2]c1cccs1	74.9
hydroxy	COC(O)(Cc1cccs1)OC	CO[C](O)OC + [CH2]c1cccs1	75.5

substituent	molecule	product	bond dissociation enthalpy (kcal/mol)
trifluoromethoxy	O=C(COc1ccccc1)C(=O)COC(F)(F)F	O=C([CH]Oc1ccccc1)C(=O)COC(F)(F)F + [H]	81.7
H	CC(=O)C(=O)COc1ccccc1	CC(=O)C(=O)[CH]Oc1ccccc1 + [H]	82.9
tert-butyl	CC(C)(C)CC(=O)C(=O)COc1ccccc1	CC(C)(C)CC(=O)C(=O)[CH]Oc1ccccc1 + [H]	83.4
carboxy	O=C(O)CC(=O)C(=O)COc1ccccc1	O=C(O)CC(=O)C(=O)[CH]Oc1ccccc1 + [H]	84.1
2-thienyl	O=C(COc1ccccc1)C(=O)Cc1cccs1	O=C([CH]Oc1ccccc1)C(=O)Cc1cccs1 + [H]	85.1
acetyl	CC(=O)CC(=O)C(=O)COc1ccccc1	CC(=O)CC(=O)C(=O)[CH]Oc1ccccc1 + [H]	85.3